Reaction enthalpies from bond strengths, computed (isolated molecules, 298.15 K, bond dissociation enthalpies in kJ/mol, machine-learned potential, ±2 kJ/mol)

CC(C)C1CCSC1 + F -> CC(C)C1CSCC1F + [H][H]
Broken: C-H in CC(C)C1CCSC1 412.6, F-H in F 570.3
Formed: C-F in CC(C)C1CSCC1F 474.9, H-H in [H][H] 435.4
ΔH = 982.9 - 910.3 = 72.6 kJ/mol

C=CCSC[N+](=O)[O-] + C -> C=CC + CSC[N+](=O)[O-]
Broken: C-C in C=CCSC[N+](=O)[O-] 406.2, C-H in C 438.0
Formed: C-C in C=CC 423.0, C-H in CSC[N+](=O)[O-] 401.1
ΔH = 844.2 - 824.1 = 20.1 kJ/mol